Computed reaction enthalpies from bond strengths (gas phase, 298.15 K, bond dissociation enthalpies in kcal/mol, from a machine-learned potential, ±0.6 kcal/mol)

C=C(CN)COC=CCC(=O)O + S (hydrogen sulfide) -> NCS + C=CCOC=CCC(=O)O; broken C-C in C=C(CN)COC=CCC(=O)O 93.0, S-H in S (hydrogen sulfide) 90.9; formed C-S in NCS 69.1, C-H in C=CCOC=CCC(=O)O 108.9; ΔH 183.9 - 178.0 = 5.9 kcal/mol

C=C(CN)COC=CN(C)C + [H][H] (hydrogen) -> C=C(C)CN + CN(C)C=CO; broken C-O in C=C(CN)COC=CN(C)C 34.9, H-H in [H][H] (hydrogen) 104.1; formed C-H in C=C(C)CN 89.4, O-H in CN(C)C=CO 71.6; ΔH 139.0 - 161.0 = -22.0 kcal/mol

C=C(COC=CB(O)O)[N+](=O)[O-] + C (methane) -> C=C(C)COC=CB(O)O + O=[NH+][O-]; broken C-N in C=C(COC=CB(O)O)[N+](=O)[O-] 69.8, C-H in C (methane) 104.7; formed C-C in C=C(C)COC=CB(O)O 102.4, N-H in O=[NH+][O-] 70.4; ΔH 174.5 - 172.8 = 1.7 kcal/mol

C=C(COC=CB(O)O)c1ccc(OC)cc1 + ClCl (chlorine) -> C=C(COC=CB(O)O)c1ccc(OCCl)cc1 + Cl (hydrogen chloride); broken C-H in C=C(COC=CB(O)O)c1ccc(OC)cc1 97.6, Cl-Cl in ClCl (chlorine) 57.8; formed C-Cl in C=C(COC=CB(O)O)c1ccc(OCCl)cc1 81.0, H-Cl in Cl (hydrogen chloride) 103.0; ΔH 155.4 - 184.0 = -28.6 kcal/mol